Conformers of C=Cc1cccc2c1[C@@H](C)C[C@@H](Br)[C@]2(C)NN (calculated, isolated molecules, atoms numbered as in the SMILES, hydrogens last, machine-learned potential, ±0.1 kcal/mol)

conformer,shape,relative energy (kcal/mol)
1,C1-C2-C3-C4 32°; C12-C14-N16-N17 -48°; C14-N16-N17-H35 45°,0.00
2,C1-C2-C3-C4 33°; C12-C14-N16-N17 -63°; C14-N16-N17-H35 88°,1.37
3,C1-C2-C3-C4 -112°; C12-C14-N16-N17 -46°; C14-N16-N17-H35 94°,1.73
4,C1-C2-C3-C4 34°; C12-C14-N16-N17 159°; C14-N16-N17-H35 -88°,3.83
5,C1-C2-C3-C4 -115°; C12-C14-N16-N17 -66°; C14-N16-N17-H35 87°,3.93